Enthalpies of isomers, computed (isolated molecules, 298.15 K)

**C7H15N3O3 (±0.6 kcal/mol)**

isomer                                ΔH relative to the lowest isomer listed (kcal/mol)
CC(=O)NCNC(=O)[C@@H](N)CCO            0.0
CC(=O)OCNC(=O)[C@@H](N)N(C)C          11.6
CC(=O)N[C@@H](N)C(=O)OCN(C)C          15.0
COC(=O)[C@@H](N)C(=O)NCN(C)C          19.3
CC(C)(C)CNC(=O)[C@@H](N)[N+](=O)[O-]  63.8
CC(C)(C)[C@@H](N)C(=O)NC[N+](=O)[O-]  66.5

**C4H6O4 (±0.4 kcal/mol)**

isomer                    ΔH relative to the lowest isomer listed (kcal/mol)
O=C(O)CCC(=O)O            0.0
CC(=O)[C@@H](O)C(=O)O     18.7
O=C(O)/C=C(\O)CO          22.6
O=C[C@@H](O)CC(=O)O       24.5
O=CC[C@@H](O)C(=O)O       25.3
COCC(=O)C(=O)O            41.1
O=C[C@@H](O)[C@@H](O)C=O  47.8
O=C(O)/C=C/COO            94.2

**C15H13F3N2O3 (±1 kcal/mol)**

isomer                                                ΔH relative to the lowest isomer listed (kcal/mol)
O=C(O[C@@H]1CCCOC1)c1ncnc2cc(C(F)(F)F)ccc12           0.0
CC(=O)c1ccc([C@@](O)(CO)c2cnc(C(F)(F)F)cn2)cc1        6.6
C=C[C@@H]1C[C@H](F)C[C@H]1C(=O)Oc1nc2ncc(C(F)F)cc2o1  23.1

**C12H13ClN4OS (±0.8 kcal/mol)**

isomer                                 ΔH relative to the lowest isomer listed (kcal/mol)
NCN(C(=O)NCc1cccnc1)c1csc(Cl)c1        0.0
CCc1cc(NC(=O)c2c(SC)ccnc2Cl)[nH]n1     1.8
C[C@@H]1CN(C)c2c1cc(N)c(Oc1csnn1)c2Cl  32.8
CSc1cccc2cc(/C(=N/O)NN)c(Cl)c(N)c12    44.5

**C11H16N6O3 (±0.3 kcal/mol)**

isomer                                      ΔH relative to the lowest isomer listed (kcal/mol)
COC(=O)[C@@H]1[C@@H](NN)CCCN1C(=O)c1cnnnc1  0.0
COC(=O)[C@@H]1[C@H](NN)CCCN1C(=O)c1cnnnc1   0.2

**C14H18BrN5O (±0.3 kcal/mol)**

isomer                                           ΔH relative to the lowest isomer listed (kcal/mol)
C[C@@H](c1nccc2ncnnc12)[C@@H]1CCC[C@@H](OCBr)N1  0.0
C[C@@H](c1nccc2ncnnc12)[C@H]1CCC[C@H](OCBr)N1    1.1
C[C@@H](c1nccc2ncnnc12)[C@H]1CCC[C@@H](OCBr)N1   1.6
C[C@@H](c1nccc2ncnnc12)[C@@H]1CCC[C@H](OCBr)N1   4.8

**C13H21N5O5S (±1 kcal/mol)**

isomer                                                       ΔH relative to the lowest isomer listed (kcal/mol)
CCOc1cc(NN)nc(C(=O)O[C@@H]2C[C@]2(N(C)C)S(N)(=O)=O)c1        0.0
CS(=O)(=O)[C@@H]1CC[C@@H](/C=C/COC(=O)[C@@H](N)c2nnno2)CCN1  20.8

**C6H9ClO3S (±0.2 kcal/mol)**

isomer                       ΔH relative to the lowest isomer listed (kcal/mol)
C[S@@](=O)/C(O)=C\C(=O)CCCl  0.0
C[S@@](=O)/C(O)=C/C(=O)CCCl  0.1